## Calculated electron affinities of radicals (isolated molecules, 298.15 K, machine-learned potential, ±0.5 kcal/mol)

radical: anion, electron affinity (kcal/mol)
- C=CC([O])C=CN: C=CC([O-])C=CN, 53.1
- C=CC(O)C=C[NH]: C=CC(O)C=C[NH-], 40.4
- CCC=CC(=O)[CH]C#N: CCC=CC(=O)[CH-]C#N, 67.0
- CC[CH]C(=O)OCOC: CC[CH-]C(=O)OCOC, 42.5
- [O]B(O)CN=CCCO: [O-]B(O)CN=CCCO, 79.2
- C[N]CC#N: C[N-]CC#N, 33.9
- CN[CH]C#N: CN[CH-]C#N, 21.9
- [C]#CCC(CO)C(N)=O: [C-]#CCC(CO)C(N)=O, 84.3
- C#CC[C](CO)C(N)=O: C#CC[C-](CO)C(N)=O, 44.1
- C#CCC(CO)C([NH])=O: C#CCC(CO)C([NH-])=O, 81.4
- CN(C)COC(=O)[CH]O: CN(C)COC(=O)[CH-]O, 26.6
- CN(C)COC(=O)C[O]: CN(C)COC(=O)C[O-], 52.2
- CSCC(C)[CH]C#N: CSCC(C)[CH-]C#N, 38.1